Calculated positions (Å) and forces (kcal/mol/Å, ±0.2), a distorted molecule. Atoms in the order of the SMILES, hydrogens last

C=C[C@@H](S/C=C/CN)c1ccc(OC)cc1

Energy above the relaxed shape: 42.7 kcal/mol

atom  x (Å)   y (Å)   z (Å)   Fx (kcal/mol/Å)  Fy (kcal/mol/Å)  Fz (kcal/mol/Å)
C1    0.969   2.851   -1.158  -30.3            -179.7           37.0
C2    0.327   2.054   -0.164  32.9             138.0            -27.6
C3    0.274   0.644   -0.167  10.6             -82.6            -20.8
S4    1.214   -0.081  1.298   -25.8            -1.6             -9.3
C5    2.785   0.421   0.878   8.0              48.5             -15.7
C6    3.886   -0.256  1.109   50.0             -70.1            23.9
C7    5.333   0.230   0.849   -22.0            -74.0            49.3
N8    6.047   -0.623  -0.101  18.9             40.3             19.5
C9    -1.128  0.080   -0.029  30.6             -7.9             -47.1
C10   -1.886  0.416   1.012   -81.1            17.1             96.5
C11   -3.253  -0.005  1.148   26.6             -12.8            -41.0
C12   -3.835  -0.785  0.120   89.6             37.1             -5.1
O13   -5.041  -1.183  0.287   -86.9            -42.0            -8.4
C14   -5.672  -2.009  -0.753  -3.3             8.0              36.7
C15   -3.035  -1.057  -1.011  -22.0            -40.2            -11.9
C16   -1.701  -0.711  -1.036  -26.6            32.7             45.5
H17   1.056   3.827   -1.056  6.5              100.1            5.6
H18   1.473   2.271   -1.974  -12.2            22.1             15.1
H19   -0.095  2.638   0.720   9.3              -24.3            -27.8
H20   0.769   0.233   -1.123  -16.6            11.3             32.6
H21   2.881   1.458   0.473   -4.0             -18.4            6.7
H22   3.844   -1.349  1.520   -3.7             46.4             -16.2
H23   5.213   1.185   0.512   8.8              61.8             -22.6
H24   5.884   0.201   1.852   -13.6            5.9              -34.1
H25   6.144   -1.521  0.267   9.2              -36.0            22.5
H26   5.534   -0.775  -0.915  -25.2            4.5              -36.1
H27   -1.558  0.978   1.925   5.3              -8.4             -29.6
H28   -3.886  0.223   1.974   0.0              6.5              14.7
H29   -5.167  -2.998  -0.844  -8.4             20.4             -2.3
H30   -5.743  -1.424  -1.646  11.2             0.4              -19.0
H31   -6.718  -2.104  -0.425  13.2             -7.4             4.0
H32   -3.459  -1.731  -1.814  15.5             23.8             20.6
H33   -1.119  -0.927  -1.836  35.6             -19.3            -55.5

Bond to hydrogen, length, relaxed length, force on H away from its neighbour:
C1–H17 0.985 1.080 100.3
C1–H18 1.121 1.083 -27.9
C2–H19 1.140 1.084 -37.4
C3–H20 1.152 1.090 -38.2
C5–H21 1.117 1.086 -19.8
C6–H22 1.168 1.085 -49.0
C7–H23 1.020 1.091 64.3
C7–H24 1.145 1.091 -36.6
N8–H25 0.975 1.013 42.6
N8–H26 0.974 1.012 42.7
C10–H27 1.121 1.082 -26.8
C11–H28 1.065 1.081 12.8
C14–H29 1.114 1.092 -21.7
C14–H30 1.070 1.091 15.3
C14–H31 1.100 1.084 -10.7
C15–H32 1.131 1.078 -34.6
C16–H33 1.013 1.081 68.4